# Calculated reaction thermochemistry (gas phase, 298.15 K, machine-learned potential, ±0.03 eV)

reaction: type, reaction enthalpy (eV), ΔG (eV)
COCC=Cc1cccc(C#N)c1 + nitric acid (O[N+](=O)[O-]) = COCC=Cc1ccc([N+](=O)[O-])c(C#N)c1 + water (O): nitration of the aromatic ring with nitric acid, -1.049, -0.974
COCC=Cc1cccc(C#N)c1 + chlorine (ClCl) = N#Cc1cccc(C=CCOCCl)c1 + hydrogen chloride (Cl): chlorination of a saturated carbon, -1.402, -1.345
COCC=Cc1cccc(C#N)c1 + water (O) = COCC(O)Cc1cccc(C#N)c1: addition of water to the C=C bond, -0.466, 0.058
COCC=Cc1cccc(C#N)c1 + hydrogen chloride (Cl) = COCCC(Cl)c1cccc(C#N)c1: addition of hydrogen chloride to the C=C bond, -0.601, -0.097